Proton affinities, calculated (isolated molecules, 298.15 K, machine-learned potential, ±0.5 kcal/mol)

O=Cc1cccc(OC[N+](=O)[O-])c1:

| ion formed | atom | proton affinity (kcal/mol) |
| --- | --- | --- |
| O=[N+]([O-])COc1cccc(C=[OH+])c1 | O | 196.8 |
| O=Cc1cccc([OH+]C[N+](=O)[O-])c1 | O | 174.5 |

C=CC(=O)OCN(C)C:

| ion formed | atom | proton affinity (kcal/mol) |
| --- | --- | --- |
| C=CC(=O)OC[NH+](C)C | N | 226.0 |

CS(=O)Cc1cccs1:

| ion formed | atom | proton affinity (kcal/mol) |
| --- | --- | --- |
| CS(=[OH+])Cc1cccs1 | O | 214.0 |